Gate cut from diamond, C15H24, heated, 1.5 ps at each temperature, calculated

| temperature (K) | bonds left from before heating | pieces | outcome |
| --- | --- | --- | --- |
| 300 | 100% | 1 | holds its shape |
| 700 | 100% | 1 | holds its shape |
| 1100 | 100% | 1 | holds its shape |
| 1600 | 100% | 1 | holds its shape |
| 2200 | 100% | 1 | holds its shape |